Calculated electron affinities of radicals (isolated molecules, 298.15 K, machine-learned potential, ±0.02 eV)

radical	anion	electron affinity (eV)
[O]NC1CCCCC1Cl	[O-]NC1CCCCC1Cl	0.752
O[N]C1CCCCC1Cl	O[N-]C1CCCCC1Cl	0.607
COCC([O])=CC(C)=O	COCC([O-])=CC(C)=O	2.905
[NH]C(=O)COCC1CC1	[NH-]C(=O)COCC1CC1	3.073
NC(=O)[CH]OCC1CC1	NC(=O)[CH-]OCC1CC1	1.120
CC(=O)CCC([O])=S	CC(=O)CCC([O-])=S	3.023